# Spider of single atoms of N, N38, calculated

Start (Å):
N (0.94, 1.17, 0.07); N (-0.28, 1.38, 0.02); N (-1.24, 0.68, 0.05); N (-1.22, -0.73, -0.02); N (-0.38, -1.33, 0.04); N (0.97, -1.21, 0.01); N (2.55, 1.06, 0.76); N (3.78, 1.61, 1.17); N (4.58, 1.99, 0.16); N (5.51, 2.40, -1.11); N (1.08, 2.56, 0.71); N (1.57, 3.86, 1.24); N (1.82, 4.78, 0.10); N (2.22, 5.54, -1.03); N (-1.01, 2.54, 0.72); N (-1.66, 3.71, 1.15); N (-1.91, 4.61, 0.06); N (-2.34, 5.55, -0.99); N (-2.63, 1.03, 0.71); N (-3.76, 1.48, 1.34); N (-4.73, 2.05, 0.10); N (-5.55, 2.22, -1.04); N (-2.61, -1.09, 0.66); N (-3.76, -1.60, 1.27); N (-4.75, -1.96, 0.27); N (-5.50, -2.42, -0.96); N (-0.93, -2.68, 0.67); N (-1.62, -3.85, 1.22); N (-1.87, -4.77, 0.12); N (-2.29, -5.62, -0.99); N (1.04, -2.66, 0.66); N (1.59, -3.82, 1.36); N (1.96, -4.69, 0.08); N (2.35, -5.62, -1.02); N (2.66, -1.03, 0.77); N (3.90, -1.54, 1.21); N (4.68, -1.82, 0.13); N (5.74, -2.23, -1.04)

Relaxed: 2 N6 and 13 N2
Energy released: 9807 kJ/mol, ±2%

Relaxed positions (Å):
N (-0.34, 2.67, -1.32); N (-0.54, 1.69, -0.78); N (-0.83, 0.70, -0.07); N (-0.43, -0.49, -0.80); N (0.00, -1.31, 0.03); N (0.40, -2.16, 0.67); N (2.26, 0.84, 0.59); N (5.39, 2.45, 2.87); N (5.62, 1.53, 2.25); N (5.90, 0.62, 1.44); N (1.55, 4.53, 1.04); N (2.55, 4.11, 0.85); N (2.40, 6.32, -1.93); N (2.76, 6.82, -2.84); N (-1.60, 3.44, 1.64); N (-1.76, 4.13, 2.48); N (-1.32, 5.78, -0.80); N (-1.03, 6.55, -1.52); N (-4.89, 1.59, 2.49); N (-5.03, 2.68, 2.57); N (-8.85, 4.73, -1.80); N (-9.44, 4.70, -2.73); N (-2.64, -1.28, 1.77); N (-3.69, -1.50, 1.55); N (-6.27, -1.98, -1.26); N (-6.39, -2.92, -1.81); N (-1.87, -4.46, 0.71); N (-1.85, -5.28, 1.44); N (-2.22, -7.17, -1.57); N (-2.73, -7.99, -2.09); N (2.00, -4.72, 2.15); N (2.88, -4.07, 2.23); N (4.21, -8.05, -1.79); N (4.54, -8.62, -2.67); N (2.72, 0.36, 1.46); N (5.89, -0.63, 2.17); N (5.82, -1.55, 1.33); N (5.77, -2.47, 0.68)

Heated to 2200 K, 1.5 ps at each temperature: 19 N2

# Wheel of single atoms of Be and O, Be15O12

Start (Å):
Be 4.41 0.03 -0.01
Be 4.05 1.48 0.08
Be 3.35 2.87 0.05
O 2.17 3.84 -0.02
O 0.83 4.26 -0.03
Be -0.74 4.35 -0.06
Be -2.20 3.92 0.10
Be -3.33 2.82 0.22
Be -4.11 1.55 0.13
O -4.50 -0.10 0.04
O -4.04 -1.48 -0.04
Be -3.32 -2.84 0.04
Be -2.20 -3.80 0.00
Be -0.65 -4.32 -0.06
O 0.82 -4.32 -0.11
O 2.25 -3.91 -0.01
O 3.35 -2.75 -0.02
O 4.04 -1.45 -0.08
O -3.07 -0.04 0.06
Be -1.43 -0.09 0.00
Be 0.00 0.01 0.10
Be 1.44 -0.05 -0.02
O 3.07 -0.02 0.00
O -0.05 -3.12 -0.02
Be -0.08 -1.37 -0.10
O -0.03 1.46 0.02
Be -0.05 2.92 -0.06

Relaxed: Be15O10 and O2 (oxygen)
Energy released: 54.0 eV, ±2%

Heated to 2200 K, 1.5 ps at each temperature: Be11O9 and Be4O3